Relaxed molecules: computed positions (Å); atoms in the order of the SMILES, hydrogens last

**C=C[C@@H](C[C@H](C=C)N(C)C)C1CC1**

atom	x (Å)	y (Å)	z (Å)
C1	0.293	3.531	1.125
C2	-0.665	2.607	1.214
C3	-0.577	1.170	0.778
C4	0.752	0.832	0.113
C5	0.828	-0.582	-0.464
C6	2.180	-0.805	-1.090
C7	3.015	-1.780	-0.731
N8	-0.297	-0.856	-1.370
C9	-0.374	-2.265	-1.710
C10	-0.307	-0.045	-2.575
C11	-0.866	0.276	1.966
C12	-1.569	-1.037	1.768
C13	-2.286	0.110	2.426
H14	1.262	3.318	0.697
H15	0.125	4.536	1.484
H16	-1.612	2.887	1.666
H17	-1.377	0.991	0.049
H18	0.964	1.558	-0.676
H19	1.561	0.932	0.842
H20	0.721	-1.294	0.357
H21	2.479	-0.116	-1.874
H22	3.981	-1.902	-1.199
H23	2.750	-2.479	0.052
H24	0.478	-2.614	-2.308
H25	-1.288	-2.447	-2.275
H26	-0.412	-2.858	-0.795
H27	0.541	-0.246	-3.245
H28	-1.223	-0.255	-3.128
H29	-0.306	1.014	-2.322
H30	-0.115	0.312	2.746
H31	-1.846	-1.284	0.754
H32	-1.279	-1.873	2.388
H33	-3.052	0.613	1.853
H34	-2.477	0.050	3.487

**C[S@@](=O)[C@H](N)C[N+](=O)[O-]**

atom	x (Å)	y (Å)	z (Å)
C1	0.804	-1.372	1.750
S2	0.194	-1.306	0.066
O3	-1.149	-1.949	0.065
C4	-0.213	0.517	0.063
N5	-1.466	0.756	0.715
C6	-0.329	0.939	-1.387
N7	0.976	0.836	-2.111
O8	0.927	0.702	-3.319
O9	2.001	0.927	-1.449
H10	0.966	-2.420	1.985
H11	0.056	-0.955	2.422
H12	1.744	-0.824	1.806
H13	0.603	1.047	0.546
H14	-1.352	0.810	1.717
H15	-2.094	-0.023	0.522
H16	-0.627	1.983	-1.450
H17	-1.039	0.330	-1.942

**CO/C=C\c1ccncc1**

atom	x (Å)	y (Å)	z (Å)
C1	-2.031	-2.779	0.358
O2	-1.132	-1.688	0.212
C3	-1.685	-0.593	-0.355
C4	-1.033	0.561	-0.553
C5	0.347	0.897	-0.221
C6	0.805	2.193	-0.480
C7	2.112	2.538	-0.173
N8	2.996	1.696	0.370
C9	2.556	0.459	0.617
C10	1.269	0.013	0.349
H11	-1.469	-3.585	0.815
H12	-2.866	-2.505	1.004
H13	-2.408	-3.101	-0.613
H14	-2.722	-0.694	-0.657
H15	-1.618	1.342	-1.019
H16	0.143	2.928	-0.918
H17	2.470	3.540	-0.372
H18	3.277	-0.219	1.057
H19	0.991	-1.003	0.578

**COCCC=C=CCl**

atom	x (Å)	y (Å)	z (Å)
C1	0.580	-2.733	-0.967
O2	0.619	-1.328	-1.058
C3	0.929	-0.736	0.184
C4	0.873	0.771	0.020
C5	-0.504	1.228	-0.371
C6	-1.235	2.038	0.350
C7	-1.958	2.847	1.074
Cl8	-3.035	2.267	2.310
H9	1.544	-3.134	-0.640
H10	0.351	-3.116	-1.957
H11	-0.192	-3.060	-0.265
H12	0.207	-1.060	0.945
H13	1.928	-1.045	0.511
H14	1.584	1.058	-0.756
H15	1.174	1.246	0.952
H16	-0.909	0.836	-1.297
H17	-1.954	3.920	0.966

**N#CC/C=C(/C(F)F)C1CC1**

atom	x (Å)	y (Å)	z (Å)
N1	3.627	-0.587	1.348
C2	2.644	0.017	1.411
C3	1.393	0.779	1.461
C4	0.907	1.136	0.084
C5	-0.206	0.669	-0.487
C6	-0.576	1.233	-1.825
F7	-1.843	1.729	-1.779
F8	-0.574	0.271	-2.786
C9	-1.146	-0.314	0.115
C10	-1.402	-1.635	-0.564
C11	-0.651	-1.596	0.733
H12	1.577	1.689	2.032
H13	0.649	0.193	1.995
H14	1.518	1.848	-0.461
H15	0.090	2.031	-2.149
H16	-2.017	0.134	0.576
H17	-0.839	-1.850	-1.457
H18	-2.417	-2.001	-0.559
H19	-1.146	-1.948	1.625
H20	0.409	-1.797	0.687

**CC(=O)NCOC(=O)OCBr**

atom	x (Å)	y (Å)	z (Å)
C1	1.224	-0.476	-2.691
C2	1.764	-0.954	-1.368
O3	2.289	-2.037	-1.224
N4	1.662	-0.081	-0.304
C5	0.859	1.080	-0.283
O6	-0.556	0.799	-0.119
C7	-0.866	0.374	1.101
O8	-0.112	0.254	2.028
O9	-2.178	0.085	1.114
C10	-2.681	-0.309	2.362
Br11	-3.137	1.226	3.457
H12	1.371	-1.269	-3.416
H13	0.163	-0.238	-2.617
H14	1.752	0.418	-3.023
H15	1.924	-0.477	0.585
H16	1.172	1.726	0.531
H17	0.902	1.606	-1.228
H18	-1.953	-0.883	2.921
H19	-3.600	-0.845	2.175

**C=C(CCl)CO/C=C\COC**

atom	x (Å)	y (Å)	z (Å)
C1	2.509	0.120	-2.125
C2	1.942	-0.093	-0.937
C3	1.058	-1.273	-0.701
Cl4	1.639	-2.262	0.683
C5	2.139	0.858	0.210
O6	0.912	1.146	0.873
C7	0.016	1.822	0.101
C8	-1.293	1.597	0.188
C9	-1.871	0.524	1.048
O10	-2.250	-0.563	0.213
C11	-2.744	-1.639	0.980
H12	2.401	-0.587	-2.935
H13	3.098	1.008	-2.312
H14	0.044	-0.973	-0.449
H15	1.042	-1.926	-1.568
H16	2.769	0.407	0.973
H17	2.608	1.780	-0.143
H18	0.439	2.571	-0.564
H19	-1.954	2.193	-0.422
H20	-1.132	0.186	1.780
H21	-2.750	0.889	1.589
H22	-3.618	-1.339	1.565
H23	-1.976	-2.017	1.663
H24	-3.029	-2.426	0.289

**NCc1cccc(-c2ccc(N)cc2)c1**

atom	x (Å)	y (Å)	z (Å)
N1	3.253	2.657	1.639
C2	2.369	3.045	0.535
C3	0.993	2.431	0.585
C4	-0.065	3.102	1.197
C5	-1.311	2.493	1.306
C6	-1.512	1.214	0.804
C7	-0.467	0.520	0.184
C8	-0.678	-0.838	-0.357
C9	-1.520	-1.748	0.286
C10	-1.725	-3.024	-0.218
C11	-1.087	-3.435	-1.389
N12	-1.342	-4.695	-1.935
C13	-0.242	-2.534	-2.039
C14	-0.043	-1.260	-1.528
C15	0.777	1.149	0.084
H16	3.368	1.651	1.636
H17	2.805	2.880	2.519
H18	2.864	2.767	-0.396
H19	2.286	4.131	0.542
H20	0.086	4.102	1.583
H21	-2.132	3.023	1.769
H22	-2.490	0.761	0.865
H23	-2.010	-1.463	1.207
H24	-2.381	-3.710	0.303
H25	-0.604	-5.051	-2.520
H26	-1.643	-5.384	-1.267
H27	0.249	-2.831	-2.957
H28	0.598	-0.574	-2.064
H29	1.602	0.620	-0.379